Geometry and vibrations (computed, gas phase, Å, at the energy minimum):

**O[N@@]1C[C@@H]1[SiH3], C2H7NOSi**

Harmonic vibrations (cm^-1): 109, 124, 157, 216, 384, 463, 596, 639, 738, 794, 848, 938, 962, 965, 968, 988, 1076, 1125, 1162, 1208, 1324, 1384, 1491, 2251, 2261, 2266, 3135, 3153, 3240, 3837
Zero-point energy: 55.5 kcal/mol
Entropy at 298.15 K (vibrations below 60 cm^-1 counted as 60): 337.9 J/(mol K)
Rotational constants (GHz): 9.857, 2.265, 2.044

12
C2H7NOSi
O 0.543 2.211 -0.311
N 0.575 0.932 0.353
C -0.756 0.660 0.887
C -0.320 0.010 -0.384
Si 0.266 -1.753 -0.445
H 1.405 2.567 -0.085
H -1.455 1.479 0.807
H -0.769 0.101 1.813
H -0.742 0.459 -1.275
H -0.857 -2.643 -0.800
H 1.335 -1.905 -1.450
H 0.775 -2.116 0.890

**O[N@@]1C[C@H]1[SiH3], C2H7NOSi**

Harmonic vibrations (cm^-1): 144, 182, 223, 256, 458, 467, 581, 672, 731, 766, 848, 942, 962, 964, 976, 983, 1075, 1126, 1172, 1225, 1305, 1382, 1495, 2246, 2263, 2277, 3138, 3146, 3237, 3834
Zero-point energy: 55.9 kcal/mol
Entropy at 298.15 K (vibrations below 60 cm^-1 counted as 60): 326.8 J/(mol K)
Rotational constants (GHz): 6.696, 3.185, 2.525

12
C2H7NOSi
O -0.448 -1.492 0.838
N 0.859 -1.001 0.459
C 0.830 -0.782 -0.980
C 0.707 0.384 -0.058
Si -0.927 1.254 0.174
H -0.292 -1.785 1.740
H -0.066 -1.120 -1.480
H 1.765 -0.982 -1.482
H 1.606 0.967 0.109
H -1.269 1.346 1.605
H -0.758 2.623 -0.354
H -2.007 0.587 -0.570

**COCC[C@@H](N)CC=O, C6H13NO2**

Harmonic vibrations (cm^-1): 79, 104, 136, 162, 173, 188, 246, 270, 274, 295, 342, 379, 440, 570, 663, 749, 831, 868, 897, 932, 999, 1017, 1057, 1080, 1117, 1133, 1163, 1188, 1199, 1244, 1254, 1286, 1307, 1329, 1360, 1414, 1421, 1431, 1444, 1457, 1481, 1482, 1501, 1513, 1527, 1658, 1771, 2939, 2991, 3002, 3007, 3012, 3026, 3038, 3062, 3086, 3100, 3137, 3492, 3578
Zero-point energy: 121.4 kcal/mol
Entropy at 298.15 K (vibrations below 60 cm^-1 counted as 60): 414.7 J/(mol K)
Rotational constants (GHz): 2.286, 1.248, 0.937

22
C6H13NO2
C -2.560 -0.952 0.706
O -1.622 -0.061 0.143
C -0.911 -0.670 -0.922
C 0.174 0.274 -1.390
C 1.375 0.395 -0.457
N 2.295 1.374 -1.044
C 0.994 0.889 0.932
C 0.387 -0.163 1.821
O 0.634 -1.344 1.748
H -3.284 -1.282 -0.044
H -2.059 -1.827 1.128
H -3.083 -0.418 1.495
H -0.481 -1.618 -0.580
H -1.607 -0.888 -1.739
H 0.531 -0.077 -2.362
H -0.254 1.267 -1.545
H 1.826 -0.596 -0.347
H 2.565 1.082 -1.975
H 3.147 1.422 -0.500
H 0.322 1.744 0.868
H 1.895 1.236 1.452
H -0.282 0.215 2.614

**O/N=C(/[C@@H](O)[C@@H]1N[C@H]2CCC[C@@H]2O1)n1cccn1, C11H16N4O3**

Harmonic vibrations (cm^-1): 30, 35, 60, 67, 124, 139, 140, 174, 203, 239, 277, 294, 306, 351, 373, 416, 439, 523, 586, 602, 616, 625, 639, 648, 667, 711, 722, 763, 764, 774, 800, 854, 868, 885, 897, 900, 909, 934, 960, 967, 973, 988, 1008, 1035, 1044, 1077, 1100, 1102, 1140, 1168, 1171, 1175, 1181, 1193, 1216, 1229, 1261, 1270, 1284, 1295, 1304, 1315, 1332, 1340, 1348, 1358, 1384, 1396, 1408, 1432, 1435, 1454, 1457, 1462, 1494, 1509, 1524, 1567, 1606, 1666, 2947, 3019, 3055, 3071, 3071, 3078, 3099, 3112, 3125, 3137, 3260, 3281, 3300, 3376, 3540, 3649
Zero-point energy: 177.4 kcal/mol
Entropy at 298.15 K (vibrations below 60 cm^-1 counted as 60): 520.1 J/(mol K)
Rotational constants (GHz): 1.199, 0.201, 0.186

34
C11H16N4O3
O -3.733 -1.370 -0.729
N -2.410 -1.046 -0.585
C -1.948 0.039 -1.084
C -0.482 0.351 -0.882
O -0.329 1.535 -0.127
C 0.253 -0.801 -0.204
N 0.148 -0.664 1.277
C 1.540 -0.489 1.690
C 2.204 -1.046 2.928
C 3.707 -1.016 2.479
C 3.735 -0.827 0.923
C 2.304 -1.168 0.592
O 1.638 -0.705 -0.564
N -2.674 1.010 -1.806
C -2.231 2.219 -2.251
C -3.276 2.807 -2.917
C -4.333 1.881 -2.827
N -3.970 0.798 -2.158
H -4.155 -0.678 -1.285
H -0.013 0.526 -1.851
H -0.429 1.235 0.791
H -0.150 -1.760 -0.521
H -0.246 -1.514 1.658
H 1.777 0.578 1.620
H 2.032 -0.464 3.830
H 1.878 -2.070 3.116
H 4.237 -0.201 2.967
H 4.207 -1.938 2.767
H 3.943 0.208 0.656
H 4.473 -1.464 0.442
H 2.159 -2.256 0.684
H -1.241 2.568 -2.025
H -3.281 3.770 -3.391
H -5.334 1.953 -3.214